Calculated conformers of CC#C[C@@H]1C(=O)N[C@@H]1[C@H]1CO1 (isolated molecules, atoms numbered as in the SMILES, hydrogens last, from a machine-learned potential, ±0.004 eV)

conformer: shape; ΔE (eV)
1: N7-C8-C9-C10 -26°; 0.000
2: N7-C8-C9-C10 98°; 0.051
3: N7-C8-C9-C10 -139°; 0.201